Distorted molecules: calculated positions (Å) and forces (eV/Å, ±0.009); atoms in the order of the SMILES, hydrogens last

CC(C)/C(O)=C\C(=O)CC(C)(C)C:

Energy above the relaxed shape: 11.38 eV

atom	x (Å)	y (Å)	z (Å)	Fx (eV/Å)	Fy (eV/Å)	Fz (eV/Å)
C1	3.26	-2.02	-0.64	4.47	6.94	1.25
C2	2.77	-0.37	-0.23	-0.52	0.25	-3.42
C3	3.86	0.70	-0.02	4.11	-10.00	-4.61
C4	1.66	0.14	-1.33	6.26	-1.53	2.86
O5	2.26	0.70	-2.44	-4.06	-1.29	-0.84
C6	0.42	-0.20	-1.14	-2.06	2.22	-5.43
C7	-0.24	-0.81	-0.08	-5.79	1.99	-2.85
O8	0.25	-1.47	0.72	3.49	-4.10	5.60
C9	-1.83	-0.71	-0.10	0.83	-5.70	-0.41
C10	-2.41	0.21	0.79	-2.95	8.55	-1.96
C11	-2.02	1.86	0.10	8.68	-13.36	10.40
C12	-3.91	0.42	0.69	3.49	-13.77	-8.88
C13	-1.97	0.25	2.15	-0.77	-1.62	2.36
H14	3.77	-1.77	-1.54	-0.68	-0.52	-1.73
H15	4.33	-2.01	-0.08	-3.13	-1.46	0.20
H16	2.32	-2.44	-0.65	-1.08	-2.15	0.47
H17	2.25	-0.50	0.66	-0.85	-0.11	1.43
H18	4.51	0.19	0.65	0.82	1.22	1.26
H19	4.59	0.82	-1.11	-1.66	-1.13	2.58
H20	3.60	1.58	-0.15	-2.86	8.70	0.90
H21	1.46	0.57	-3.09	2.50	0.93	1.00
H22	-0.18	0.05	-2.08	0.06	-0.23	1.48
H23	-2.22	-1.80	0.54	1.23	2.29	-2.39
H24	-2.18	-0.73	-1.18	0.00	0.21	1.41
H25	-2.29	2.60	0.51	-4.52	9.59	6.51
H26	-0.91	1.70	0.47	-1.53	1.15	-1.49
H27	-2.10	1.95	-0.76	-1.22	0.49	-14.31
H28	-4.33	1.09	1.10	-5.07	8.83	5.89
H29	-4.24	0.39	-0.48	0.96	0.71	2.50
H30	-4.36	-0.66	0.90	0.22	2.03	0.46
H31	-2.28	-0.67	2.67	-0.19	0.02	-0.09
H32	-2.31	1.05	2.77	-0.81	0.85	0.02
H33	-0.95	0.25	2.32	2.61	0.00	-0.18

O=Cc1ccc(Cl)s1:

Energy above the relaxed shape: 3.34 eV

atom	x (Å)	y (Å)	z (Å)	Fx (eV/Å)	Fy (eV/Å)	Fz (eV/Å)
O1	1.57	2.77	-0.02	0.06	-0.62	0.95
C2	0.81	1.95	-0.47	-1.04	2.09	-4.65
C3	0.26	0.75	0.04	0.31	-2.27	-1.19
C4	-0.52	-0.33	-0.72	3.81	18.28	-9.53
C5	-0.74	-1.24	-0.01	-5.35	-15.21	6.25
C6	-0.19	-1.27	1.19	4.00	0.76	5.02
Cl7	-0.11	-2.48	2.41	-0.47	-0.17	-0.50
S8	0.96	0.13	1.52	-3.31	-1.58	-1.63
H9	0.40	2.20	-1.64	0.65	-0.84	2.56
H10	-0.99	-0.04	-1.73	1.10	-0.76	1.91
H11	-1.31	-2.10	-0.41	0.24	0.33	0.81

CN(C)/C(=C\c1ccc([N+](=O)[O-])cc1)C1CC1:

Energy above the relaxed shape: 0.92 eV

atom	x (Å)	y (Å)	z (Å)	Fx (eV/Å)	Fy (eV/Å)	Fz (eV/Å)
C1	2.54	1.96	-0.09	-0.55	-0.65	3.43
N2	1.23	1.35	0.16	0.77	-0.78	0.33
C3	0.11	2.26	0.06	0.16	-0.49	0.30
C4	1.15	0.17	0.92	0.99	1.39	-0.64
C5	0.03	-0.57	0.92	0.22	-1.25	1.24
C6	-1.08	-0.59	0.03	-2.33	-0.38	-1.52
C7	-1.01	-0.20	-1.35	1.76	0.25	1.95
C8	-2.07	-0.25	-2.17	-2.63	-0.37	-2.43
C9	-3.33	-0.75	-1.75	2.17	0.68	1.77
N10	-4.48	-0.79	-2.57	2.11	1.70	-4.35
O11	-5.51	-1.20	-2.15	-1.79	-0.66	0.71
O12	-4.30	-0.38	-3.80	-0.63	-1.01	3.01
C13	-3.42	-1.12	-0.39	-4.12	-1.57	-0.98
C14	-2.37	-1.11	0.43	3.41	1.28	0.21
C15	2.40	-0.19	1.70	-1.26	-0.67	-0.36
C16	2.55	-1.62	2.22	0.28	1.14	-2.12
C17	3.42	-1.11	1.07	-1.89	-0.43	-0.63
H18	3.33	1.24	-0.13	0.23	-0.48	-0.22
H19	2.49	2.51	-0.94	-0.07	1.48	-2.47
H20	2.77	2.65	0.76	0.03	-0.15	-0.50
H21	-0.23	2.34	-0.95	-0.19	0.21	-0.54
H22	0.41	3.25	0.42	-0.03	0.01	0.05
H23	-0.71	1.86	0.65	-0.07	0.18	0.14
H24	-0.01	-1.35	1.68	-0.06	0.28	-0.14
H25	-0.03	0.15	-1.69	-0.35	-0.03	-0.15
H26	-2.05	0.05	-3.23	0.36	-0.13	0.74
H27	-4.43	-1.54	-0.04	1.77	0.85	-0.54
H28	-2.44	-1.42	1.44	-0.35	-0.40	0.92
H29	2.77	0.61	2.32	0.13	-0.06	0.12
H30	1.82	-2.36	1.97	-0.24	-0.01	-0.05
H31	3.02	-1.73	3.13	0.76	-0.21	1.67
H32	3.16	-1.48	0.06	0.24	0.21	0.74
H33	4.43	-0.85	1.21	1.17	0.05	0.32

CS(=O)(=O)CBc1ccc(F)cc1:

Energy above the relaxed shape: 1.66 eV

atom	x (Å)	y (Å)	z (Å)	Fx (eV/Å)	Fy (eV/Å)	Fz (eV/Å)
C1	-3.67	-1.20	-1.63	0.42	0.59	-4.79
S2	-1.98	-1.72	-1.48	-2.66	-0.29	3.60
O3	-2.00	-2.88	-0.62	0.23	0.15	-0.36
O4	-1.40	-1.72	-2.73	1.79	-0.48	-4.04
C5	-1.26	-0.42	-0.61	0.59	-0.69	1.80
B6	0.27	-0.73	-0.36	1.10	-2.00	0.14
C7	1.22	0.23	0.40	-3.70	1.86	0.22
C8	0.72	1.44	0.96	1.67	-0.99	-0.30
C9	1.66	2.27	1.67	-10.86	3.48	-1.05
C10	2.82	1.91	1.90	8.50	-4.16	-0.29
F11	3.65	2.75	2.50	0.75	0.47	0.76
C12	3.39	0.66	1.37	-0.57	3.32	1.61
C13	2.51	-0.07	0.66	3.25	-3.30	-0.82
H14	-4.11	-1.13	-0.71	-1.18	0.35	2.14
H15	-4.20	-1.91	-2.31	0.54	0.01	0.98
H16	-3.73	-0.27	-2.31	0.32	-0.99	1.63
H17	-1.79	-0.32	0.35	0.29	0.21	-0.45
H18	-1.30	0.45	-1.19	-0.45	1.39	-0.76
H19	0.73	-1.88	-0.68	-0.61	1.72	0.30
H20	-0.32	1.69	0.85	0.11	0.35	0.07
H21	1.18	3.23	2.07	1.26	-1.23	-0.41
H22	4.46	0.50	1.54	-0.50	-0.37	-0.13
H23	2.89	-1.03	0.26	-0.27	0.62	0.14

CC(C)(C)/C=C/[C@H]1C[C@H]1C(N)=O:

Energy above the relaxed shape: 0.15 eV

atom	x (Å)	y (Å)	z (Å)	Fx (eV/Å)	Fy (eV/Å)	Fz (eV/Å)
C1	0.02	0.83	-2.85	3.01	-1.11	-1.32
C2	1.03	0.60	-1.72	0.08	-0.04	-0.08
C3	1.25	1.91	-0.97	0.04	0.02	0.00
C4	2.36	0.14	-2.33	0.02	0.02	0.06
C5	0.51	-0.50	-0.83	0.01	0.02	-0.01
C6	0.22	-0.40	0.47	-0.01	-0.03	0.01
C7	-0.29	-1.55	1.25	0.00	0.04	-0.01
C8	0.00	-1.66	2.71	0.00	0.01	0.00
C9	-1.40	-1.36	2.28	0.01	-0.01	0.01
C10	-1.93	0.01	2.52	0.02	0.01	-0.01
N11	-3.28	0.13	2.41	0.03	0.02	0.02
O12	-1.22	0.96	2.80	-0.03	-0.02	-0.01
H13	-0.15	-0.09	-3.41	0.07	0.00	-0.01
H14	0.40	1.58	-3.55	0.06	-0.03	-0.01
H15	-0.86	1.15	-2.48	-3.22	1.17	1.36
H16	1.97	1.78	-0.16	-0.02	0.00	-0.01
H17	0.32	2.27	-0.53	-0.02	0.01	0.01
H18	1.62	2.67	-1.65	-0.01	-0.01	0.01
H19	2.23	-0.79	-2.88	-0.01	-0.02	-0.01
H20	3.10	-0.02	-1.55	0.01	0.00	0.00
H21	2.74	0.90	-3.02	0.00	0.01	-0.01
H22	0.36	-1.45	-1.33	-0.01	-0.01	0.00
H23	0.35	0.53	1.00	0.00	0.01	0.00
H24	-0.36	-2.48	0.70	0.00	-0.01	0.00
H25	0.52	-0.83	3.17	0.00	0.00	0.00
H26	0.20	-2.64	3.12	0.00	-0.01	0.00
H27	-2.13	-2.16	2.33	-0.01	0.00	0.00
H28	-3.67	1.05	2.45	-0.01	0.01	0.00
H29	-3.83	-0.61	2.01	-0.01	-0.01	-0.01

[N-]=[N+]=CCC(=O)O:

Energy above the relaxed shape: 0.16 eV

atom	x (Å)	y (Å)	z (Å)	Fx (eV/Å)	Fy (eV/Å)	Fz (eV/Å)
N1	-2.12	-2.09	-1.07	-0.07	-0.03	-0.03
N2	-1.12	-1.76	-0.63	0.10	0.04	0.01
C3	0.03	-1.38	-0.18	0.06	0.02	0.01
C4	0.49	0.02	-0.44	2.31	0.01	-0.27
C5	0.13	1.00	0.64	0.16	0.00	-0.04
O6	-0.51	0.77	1.64	-0.02	-0.01	-0.01
O7	0.62	2.23	0.36	-0.03	0.02	0.03
H8	0.49	-2.03	0.55	-0.01	0.01	0.00
H9	0.07	0.39	-1.38	0.10	0.00	0.00
H10	1.68	0.05	-0.58	-2.61	-0.05	0.31
H11	0.35	2.81	1.08	0.00	-0.01	-0.02